Calculated forces (kJ/mol/Å, ±0.9) and positions (Å), a distorted molecule. Atoms in the order of the SMILES, hydrogens last

Cc1ccc(C(=O)C(=O)CCO)cc1:

Energy above the relaxed shape: 635.7 kJ/mol

atom  Fx (kJ/mol/Å)  Fy (kJ/mol/Å)  Fz (kJ/mol/Å)  x (Å)   y (Å)   z (Å)
C1    417.0          -188.9         324.7          3.658   1.013   -2.666
C2    743.2          590.6          661.6          2.591   0.880   -1.751
C3    -317.3         -356.8         217.7          2.806   1.511   -0.374
C4    586.3          276.6          -167.7         1.731   1.102   0.734
C5    -78.7          21.9           7.4            0.599   0.444   0.330
C6    6.7            -56.7          131.0          -0.395  0.207   1.345
O7    -45.4          -2.5           30.0           -0.151  0.453   2.512
C8    -257.5         331.4          -301.3         -1.763  -0.339  1.039
O9    174.8          -105.7         131.1          -2.395  0.170   0.065
C10   -14.8          -564.4         -110.0         -2.466  -1.124  1.993
C11   857.4          1651.1         -625.6         -3.917  -1.654  1.634
O12   -34.5          -283.7         -723.6         -3.982  -1.990  0.404
C13   135.0          32.7           -349.3         0.398   0.089   -0.956
C14   -1198.8        -573.8         -123.6         1.524   0.325   -1.940
H15   132.4          175.9          131.2          4.178   1.892   -2.499
H16   -113.8         46.4           -8.9           4.471   0.230   -2.611
H17   -214.3         24.7           -644.6         3.470   1.248   -3.571
H18   -80.0          23.3           -49.9          3.811   1.786   0.001
H19   -67.8          -50.4          -214.3         1.969   1.377   1.835
H20   31.2           119.2          297.4          -2.300  -0.835  2.947
H21   14.3           25.4           31.5           -1.878  -2.079  1.933
H22   -112.8         -32.7          40.9           -4.356  -0.640  1.745
H23   -670.4         -1068.2        1021.8         -4.306  -2.197  2.156
H24   -45.2          -50.6          224.8          -3.681  -1.381  -0.330
H25   125.5          12.6           58.3           -0.592  -0.249  -1.358
H26   27.4           2.6            8.9            1.255   -0.066  -2.924

Bond to hydrogen, length, relaxed length, force on H away from its neighbour:
C1–H15 1.035 1.089 237.1
C1–H16 1.130 1.090 -114.5
C1–H17 0.954 1.088 660.0
C3–H18 1.107 1.082 -83.7
C4–H19 1.160 1.081 -229.4
C10–H20 1.011 1.091 320.0
C10–H21 1.123 1.094 -15.8
C11–H22 1.111 1.093 18.8
C11–H23 0.848 1.088 1621.0
O12–H24 1.000 0.960 -209.4
C13–H25 1.121 1.079 -135.6
C14–H26 1.092 1.082 -15.7